Isomers of C6H7NO4, computed (isolated molecules, 298.15 K, ±0.5 kcal/mol):

isomer,enthalpy above the lowest of these (kcal/mol)
CC(=O)NC(=O)C(=O)C(C)=O,0.0
CC(=O)CC(=O)C(=O)C(N)=O,5.5
C=C/C=C(/C(=O)CO)[N+](=O)[O-],99.7
O=C(C(=O)[N+](=O)[O-])C1CCC1,101.5
C=C/C=C(\OC)C(=O)[N+](=O)[O-],109.2